# Bonds broken and formed (calculated, isolated molecules, 298.15 K, bond dissociation enthalpies in kJ/mol, ±1.9 kJ/mol)

NCCC=C=CO + N (ammonia) -> NCN + CC=C=CO
Broken: C-C in NCCC=C=CO 289.4, N-H in N (ammonia) 448.6
Formed: C-N in NCN 342.5, C-H in CC=C=CO 369.6
ΔH = 738.0 - 712.1 = 25.9 kJ/mol